# Enthalpies of isomers of C13H12S, computed (gas phase, 298.15 K, machine-learned potential, ±0.03 eV)

{"isomer": "CSc1cccc(-c2ccccc2)c1", "enthalpy_above_the_lowest_of_these_ev": 0.000}
{"isomer": "Sc1ccc(Cc2ccccc2)cc1", "enthalpy_above_the_lowest_of_these_ev": 0.043}
{"isomer": "c1csc(-c2ccc(C3CC3)cc2)c1", "enthalpy_above_the_lowest_of_these_ev": 0.964}